Calculated bond dissociation enthalpy by substituent (gas phase, 298.15 K, machine-learned potential, ±2 kJ/mol)

| substituent | molecule | product | bond dissociation enthalpy (kJ/mol) |
| --- | --- | --- | --- |
| carboxy | NC(F)C(=O)NCC(=O)O | [NH2] + O=C(O)CNC(=O)[CH]F | 364.9 |
| chloro | NC(F)C(=O)NCCl | [NH2] + O=C([CH]F)NCCl | 367.7 |
| fluoro | NC(F)C(=O)NCF | [NH2] + O=C([CH]F)NCF | 367.7 |
| bromo | NC(F)C(=O)NCBr | [NH2] + O=C([CH]F)NCBr | 367.8 |
| nitro | NC(F)C(=O)NC[N+](=O)[O-] | [NH2] + O=C([CH]F)NC[N+](=O)[O-] | 368.0 |
| acetamido | CC(=O)NCNC(=O)C(N)F | CC(=O)NCNC(=O)[CH]F + [NH2] | 368.1 |
| formyl | NC(F)C(=O)NCC=O | [NH2] + O=CCNC(=O)[CH]F | 368.4 |
| hydroxy | NC(F)C(=O)NCO | [NH2] + O=C([CH]F)NCO | 368.9 |
| mercapto | NC(F)C(=O)NCS | [NH2] + O=C([CH]F)NCS | 369.1 |
| isopropenyl | C=C(C)CNC(=O)C(N)F | C=C(C)CNC(=O)[CH]F + [NH2] | 369.6 |
| trifluoromethyl | NC(F)C(=O)NCC(F)(F)F | [NH2] + O=C([CH]F)NCC(F)(F)F | 369.8 |
| ethyl | CCCNC(=O)C(N)F | CCCNC(=O)[CH]F + [NH2] | 369.8 |
| benzyl | NC(F)C(=O)NCCc1ccccc1 | [NH2] + O=C([CH]F)NCCc1ccccc1 | 369.8 |
| isopropyl | CC(C)CNC(=O)C(N)F | CC(C)CNC(=O)[CH]F + [NH2] | 369.8 |
| 2-oxopropyl | CC(=O)CCNC(=O)C(N)F | CC(=O)CCNC(=O)[CH]F + [NH2] | 370.0 |
| amino | NCNC(=O)C(N)F | NCNC(=O)[CH]F + [NH2] | 370.0 |
| 4-(trifluoromethyl)phenyl | NC(F)C(=O)NCc1ccc(C(F)(F)F)cc1 | [NH2] + O=C([CH]F)NCc1ccc(C(F)(F)F)cc1 | 370.2 |
| cyano | N#CCNC(=O)C(N)F | N#CCNC(=O)[CH]F + [NH2] | 370.2 |
| carbamoyl | NC(=O)CNC(=O)C(N)F | NC(=O)CNC(=O)[CH]F + [NH2] | 370.3 |
| cyclopropyl | NC(F)C(=O)NCC1CC1 | [NH2] + O=C([CH]F)NCC1CC1 | 370.9 |